Deprotonation enthalpies (computed, isolated molecules, 298.15 K, from a machine-learned potential, ±0.02 eV)

CSC1(NB(O)O)OC(C)CCC1NC(=O)Nc1cnccn1:

ion formed,atom,deprotonation enthalpy (eV)
CSC1(NB(O)O)OC(C)CCC1NC(=O)[N-]c1cnccn1,N,14.863
CSC1(NB([O-])O)OC(C)CCC1NC(=O)Nc1cnccn1,O,15.120
CSC1(NB(O)O)OC(C)CCC1[N-]C(=O)Nc1cnccn1,N,15.297
CSC1([N-]B(O)O)OC(C)CCC1NC(=O)Nc1cnccn1,N,15.412

CSC1CNCN1:

ion formed,atom,deprotonation enthalpy (eV)
CSC1C[N-]CN1,N,16.535

O=C(O)c1cccc(C(=O)OC[N+](=O)[O-])c1:

ion formed,atom,deprotonation enthalpy (eV)
O=C([O-])c1cccc(C(=O)OC[N+](=O)[O-])c1,O,14.363
O=C(O)c1cccc(C(=O)O[CH-][N+](=O)[O-])c1,C,15.067

NCC1CCC(=O)C(C2CC2)C1:

ion formed,atom,deprotonation enthalpy (eV)
NCC1CCC(=O)[C-](C2CC2)C1,C,15.738
NCC1C[CH-]C(=O)C(C2CC2)C1,C,15.867
[NH-]CC1CCC(=O)C(C2CC2)C1,N,16.795

CC(O)(C#N)Oc1ccccc1:

ion formed,atom,deprotonation enthalpy (eV)
CC([O-])(C#N)Oc1ccccc1,O,14.624

CN(C)C1CC(C2CC2)CCC1=O:

ion formed,atom,deprotonation enthalpy (eV)
CN(C)[C-]1CC(C2CC2)CCC1=O,C,15.706
CN(C)C1CC(C2CC2)C[CH-]C1=O,C,15.764

COCC=CC1CC1CC(C)=O:

ion formed,atom,deprotonation enthalpy (eV)
COCC=CC1CC1[CH-]C(C)=O,C,15.687
[CH2-]C(=O)CC1CC1C=CCOC,C,15.715

OB(O)c1cccc([SiH3])c1:

ion formed,atom,deprotonation enthalpy (eV)
[O-]B(O)c1cccc([SiH3])c1,O,15.153